# Bond strengths of NCCC=CC(=O)CC(N)=O, calculated (isolated molecules, 298.15 K, ±2 kJ/mol)

| bond | radicals formed | bond dissociation enthalpy (kJ/mol) |
| --- | --- | --- |
| C-N | [NH2] + [CH2]CC=CC(=O)CC(N)=O | 364 |
| C-C | [CH2]N + [CH2]C=CC(=O)CC(N)=O | 278 |
| C-C | [CH2]CN + [CH]=CC(=O)CC(N)=O | 431 |
| C-C | [CH]=CCCN + NC(=O)C[C]=O | 414 |
| C-C | NCCC=C[C]=O + [CH2]C(N)=O | 341 |
| C-C | [CH2]C(=O)C=CCCN + N[C]=O | 349 |
| C-N | NCCC=CC(=O)C[C]=O + [NH2] | 422 |
| N-H | [NH]CCC=CC(=O)CC(N)=O + [H] | 421 |
| C-H | N[CH]CC=CC(=O)CC(N)=O + [H] | 386 |
| C-H | NC[CH]C=CC(=O)CC(N)=O + [H] | 353 |
| C-H | NCC[C]=CC(=O)CC(N)=O + [H] | 445 |
| C-H | NCCC=[C]C(=O)CC(N)=O + [H] | 458 |
| C-H | NCCC=CC(=O)[CH]C(N)=O + [H] | 381 |
| N-H | [NH]C(=O)CC(=O)C=CCCN + [H] | 481 |